Reaction thermochemistry (computed, gas phase, 298.15 K, ±0.7 kcal/mol)

reaction	ΔH (kcal/mol)	Gibbs energy of reaction (kcal/mol)
C#CCC1CC1C=Cc1ccc(OC)cc1 + methane (C) ⇌ propyne (C#CC) + COc1ccc(C=CC2CC2C)cc1	2.7	1.3
C#CCC1CC1C=Cc1ccc(OC)cc1 + hydrogen ([H][H]) ⇌ C#CCC1CC1CCc1ccc(OC)cc1	-26.2	-16.9
C#CCC=CC1CC1C1CCC1 + hydrogen bromide (Br) ⇌ C#CCC(Br)CC1CC1C1CCC1	-18.2	-7.0
C#CCC=CC1CC1C1CCC1 + 1,3-butadiene (C=CC=C) ⇌ C#CCC1CC=CCC1C1CC1C1CCC1	-40.1	-24.7
C#CCC=CC1CC1CCl + chlorine (ClCl) ⇌ C#CCC=CC1CC1C(Cl)Cl + hydrogen chloride (Cl)	-27.2	-26.3
C#CCC=CC1CC1CCl + hydrogen ([H][H]) ⇌ C=CCC=CC1CC1CCl	-40.6	-31.6
C(=CC1CC1)C1CCC1 + hydrogen bromide (Br) ⇌ BrC(CC1CC1)C1CCC1	-18.9	-8.0
C(=CC1CC1)C1CCC1 + water (O) ⇌ OC(CC1CC1)C1CCC1	-10.7	0.9
C(=CC1CC1)Oc1ccccc1 + 1,3-butadiene (C=CC=C) ⇌ C1=CCC(C2CC2)C(Oc2ccccc2)C1	-39.7	-24.3
C(=CC1CC1)Oc1ccccc1 + hydrogen ([H][H]) ⇌ CC(C)C=COc1ccccc1	-36.7	-28.7
C(=CC1CC1)c1ccncc1 + chlorine (ClCl) ⇌ Clc1cnccc1C=CC1CC1 + hydrogen chloride (Cl)	-28.6	-27.9
C(=CC1CC1)c1ccncc1 + bromine (BrBr) ⇌ BrC(c1ccncc1)C(Br)C1CC1	-25.5	-13.3
C(=CC1CC1Oc1ccccc1)C1CC1 + hydrogen chloride (Cl) ⇌ ClC(CC1CC1)C1CC1Oc1ccccc1	-13.7	-2.8
C(=CC1CC1Oc1ccccc1)C1CC1 + hydrogen ([H][H]) ⇌ c1ccc(OC2CC2CCC2CC2)cc1	-25.9	-17.3